Computed tautomers (isolated molecules, 298.15 K, ±0.7 kcal/mol)

tautomer A,tautomer B,ΔH (A to B) (kcal/mol),ΔG (A to B) (kcal/mol),B at equilibrium (%)
CC(C)(C)C(O)=CC(=O)c1ccc(C#N)cc1,CC(C)(C)C(=O)CC(=O)c1ccc(C#N)cc1,4.2,3.7,<1
CC(C)(C)C(=O)C=C(O)c1ccc(C#N)cc1,CC(C)(C)C(=O)CC(=O)c1ccc(C#N)cc1,4.0,3.8,<1